Proton affinities, computed (gas phase, 298.15 K, machine-learned potential, ±0.5 kcal/mol):

CS(=O)(=O)CNCC#N

ion formed,atom,proton affinity (kcal/mol)
CS(=O)(=O)C[NH2+]CC#N,N,199.9
CS(=O)(=[OH+])CNCC#N,O,197.7
CS(=O)(=O)CNCC#[NH+],N,194.4

CS(=O)(=O)CNCC=O

ion formed,atom,proton affinity (kcal/mol)
CS(=O)(=O)C[NH2+]CC=O,N,210.8
CS(=O)(=[OH+])CNCC=O,O,205.3
CS(=O)(=O)CNCC=[OH+],O,203.4

CS(=O)(=O)CNCCO

ion formed,atom,proton affinity (kcal/mol)
CS(=O)(=O)C[NH2+]CCO,N,219.1
CS(=O)(=[OH+])CNCCO,O,211.6